# Bond strengths of COc1cnc(NO)o1, computed (gas phase, 298.15 K, from a machine-learned potential, ±2 kJ/mol)

bond: radicals formed, bond dissociation enthalpy (kJ/mol)
- N-O: COc1cnc([NH])o1 + [OH], 165.8
- C-O: [CH3] + [O]c1cnc(NO)o1, 178.9
- N-H: COc1cnc([N]O)o1 + [H], 309.6
- O-H: COc1cnc(N[O])o1 + [H], 317.4
- C-N: COc1cn[c]o1 + [NH]O, 384.5
- C-H: [CH2]Oc1cnc(NO)o1 + [H], 423.8
- C-O: C[O] + ONc1nc[c]o1, 457.8
- C-H: COc1[c]nc(NO)o1 + [H], 503.0